Conformers (computed, gas phase, atoms numbered as in the SMILES, hydrogens last, machine-learned potential, ±0.4 kJ/mol)

**CC(=O)N[C@@H]1CC[C@@H]2CCNC[C@@]2(OC(F)(F)F)[C@H](O)CC1**

conformer,shape,ΔE (kJ/mol)
1,C1-C2-N4-C5 176°; C2-N4-C5-C6 -82°; C12-C13-O14-C15 61°; C13-O14-C15-F16 -170°; C13-C19-O20-H41 -82°; C7 on C8 equatorial; O14 on C13 axial; C19 on C13 equatorial,0.0
2,C1-C2-N4-C5 180°; C2-N4-C5-C6 -155°; C12-C13-O14-C15 45°; C13-O14-C15-F16 48°; C13-C19-O20-H41 72°; C7 on C8 equatorial; O14 on C13 axial; C19 on C13 equatorial,0.0
3,C1-C2-N4-C5 -176°; C2-N4-C5-C6 -152°; C12-C13-O14-C15 63°; C13-O14-C15-F16 -166°; C13-C19-O20-H41 -172°; C7 on C8 equatorial; O14 on C13 axial; C19 on C13 equatorial,3.3
4,C1-C2-N4-C5 177°; C2-N4-C5-C6 66°; C12-C13-O14-C15 60°; C13-O14-C15-F16 -171°; C13-C19-O20-H41 -84°; C7 on C8 equatorial; O14 on C13 axial; C19 on C13 equatorial,11.0
5,C1-C2-N4-C5 12°; C2-N4-C5-C6 -147°; C12-C13-O14-C15 60°; C13-O14-C15-F16 -171°; C13-C19-O20-H41 -84°; C7 on C8 equatorial; O14 on C13 axial; C19 on C13 equatorial,14.2

**CC(=O)N[C@@H]1CC[C@@H]2CCNC[C@]2(OC(F)(F)F)[C@H](O)CC1**

conformer,shape,ΔE (kJ/mol)
1,C1-C2-N4-C5 179°; C2-N4-C5-C6 -159°; C12-C13-O14-C15 -41°; C13-O14-C15-F16 78°; C13-C19-O20-H41 59°; C7 on C8 equatorial; O14 on C13 equatorial; C19 on C13 axial; hydrogen bond O20-H···N11 2.16 Å,0.0
2,C1-C2-N4-C5 12°; C2-N4-C5-C6 -147°; C12-C13-O14-C15 35°; C13-O14-C15-F16 -72°; C13-C19-O20-H41 51°; C7 on C8 equatorial; O14 on C13 equatorial; C19 on C13 axial; hydrogen bond O20-H···N11 2.00 Å,13.3
3,C1-C2-N4-C5 -179°; C2-N4-C5-C6 -76°; C12-C13-O14-C15 -68°; C13-O14-C15-F16 168°; C13-C19-O20-H41 85°; C7 on C8 equatorial; O14 on C13 equatorial; C19 on C13 axial,16.7
4,C1-C2-N4-C5 -179°; C2-N4-C5-C6 -162°; C12-C13-O14-C15 -62°; C13-O14-C15-F16 162°; C13-C19-O20-H41 14°; hydrogen bond O20-H···N11 2.00 Å,19.9
5,C1-C2-N4-C5 179°; C2-N4-C5-C6 -79°; C12-C13-O14-C15 -60°; C13-O14-C15-F16 43°; C13-C19-O20-H41 14°; hydrogen bond O20-H···N11 1.98 Å,21.4

**CC(=O)N[C@@H]1CC[C@H]2CCNC[C@@]2(OC(F)(F)F)[C@H](O)CC1**

conformer,shape,ΔE (kJ/mol)
1,C1-C2-N4-C5 -177°; C2-N4-C5-C6 -148°; C12-C13-O14-C15 36°; C13-O14-C15-F16 -81°; C13-C19-O20-H41 58°; C7 on C8 axial; O14 on C13 axial; C19 on C13 equatorial,0.0
2,C1-C2-N4-C5 -175°; C2-N4-C5-C6 -153°; C12-C13-O14-C15 36°; C13-O14-C15-F16 141°; C13-C19-O20-H41 55°; C7 on C8 axial; O14 on C13 axial; C19 on C13 equatorial,10.0
3,C1-C2-N4-C5 178°; C2-N4-C5-C6 -74°; C12-C13-O14-C15 62°; C13-O14-C15-F16 -166°; C13-C19-O20-H41 -82°,14.0
4,C1-C2-N4-C5 178°; C2-N4-C5-C6 -76°; C12-C13-O14-C15 13°; C13-O14-C15-F16 30°; C13-C19-O20-H41 180°; C7 on C8 axial; O14 on C13 axial; C19 on C13 equatorial,14.5
5,C1-C2-N4-C5 13°; C2-N4-C5-C6 -148°; C12-C13-O14-C15 37°; C13-O14-C15-F16 137°; C13-C19-O20-H41 55°; C7 on C8 axial; O14 on C13 axial; C19 on C13 equatorial,23.2